Isomers, computed (gas phase, 298.15 K, ±0.2 kcal/mol)

**C15H22N2OS**

isomer                                   ΔH relative to the lowest isomer listed (kcal/mol)
C[C@@H]1CCC[C@@](S)(NC(=O)Nc2ccccc2)CC1  0.0
C[C@@H]1CCC[C@](S)(NC(=O)Nc2ccccc2)CC1   0.6

**C15H18O**

isomer                               ΔH relative to the lowest isomer listed (kcal/mol)
O=C1[C@@H](Cc2ccccc2)CC[C@H]1C1CC1   0.0
O=C1[C@@H](Cc2ccccc2)CC[C@@H]1C1CC1  0.5

**C12H10ClNS**

isomer                     ΔH relative to the lowest isomer listed (kcal/mol)
Clc1ccc(/C=N\Cc2cccs2)cc1  5.4
Clc1ccc(/C=N/Cc2cccs2)cc1  0.0

**C6H8FNO2**

isomer               ΔH relative to the lowest isomer listed (kcal/mol)
NC(=O)C/C=C\C(=O)CF  0.0
NC(=O)C/C=C/C(=O)CF  1.7

**C7H13ClFN3O2**

isomer                                 ΔH relative to the lowest isomer listed (kcal/mol)
NN[C@@]1(F)C[C@@H](Cl)CC[C@@]1(C=O)NO  0.3
NN[C@@]1(F)C[C@H](Cl)CC[C@@]1(C=O)NO   1.2
NN[C@@]1(F)C[C@@H](Cl)CC[C@]1(C=O)NO   0.0
NN[C@@]1(F)C[C@H](Cl)CC[C@]1(C=O)NO    2.2

**C9H17FN2O**

isomer                                 ΔH relative to the lowest isomer listed (kcal/mol)
CC(=O)N[C@@H]1CC[C@@H](CN)[C@@H](F)C1  0.7
CC(=O)N[C@@H]1CC[C@@H](CN)[C@H](F)C1   0.9
CC(=O)N[C@@H]1CC[C@H](CN)[C@H](F)C1    0.0
CC(=O)N[C@@H]1CC[C@H](CN)[C@@H](F)C1   3.0